# Reaction enthalpies from bond strengths (calculated, isolated molecules, 298.15 K, bond dissociation enthalpies in kJ/mol, from a machine-learned potential, ±2 kJ/mol)

C#CCC=CC(F)(F)F + C → CC=CC(F)(F)F + C#CC; broken C-C in C#CCC=CC(F)(F)F 384.7, C-H in C 438.0; formed C-C in CC=CC(F)(F)F 436.3, C-H in C#CC 382.9; ΔH 822.7 - 819.2 = 3.5 kJ/mol

C#CCC=CCC1CC1 + Cl → C#CCl + CC=CCC1CC1; broken C-C in C#CCC=CCC1CC1 460.7, Cl-H in Cl 431.1; formed C-Cl in C#CCl 458.6, C-H in CC=CCC1CC1 364.7; ΔH 891.8 - 823.3 = 68.5 kJ/mol